Calculated positions (Å) and forces (eV/Å, ±0.009), a distorted molecule. Atoms in the order of the SMILES, hydrogens last

# Cc1ccc(CC(=O)NO)cc1

Energy above the relaxed shape: 3.73 eV

Positions:
C1 -2.52 2.00 1.81
C2 -1.44 1.25 1.54
C3 -0.90 1.76 -0.11
C4 0.20 1.17 -0.72
C5 0.91 0.16 -0.08
C6 2.07 -0.52 -0.75
C7 1.72 -1.79 -1.51
O8 2.56 -2.54 -1.98
N9 0.41 -2.03 -1.71
O10 0.11 -3.27 -2.27
C11 0.50 -0.23 1.20
C12 -0.60 0.37 1.81
H13 -2.64 3.03 1.48
H14 -2.43 1.99 2.89
H15 -3.43 1.46 1.54
H16 -1.43 2.55 -0.63
H17 0.50 1.49 -1.71
H18 2.83 -0.81 -0.02
H19 2.56 0.14 -1.46
H20 -0.29 -1.72 -1.06
H21 1.01 -3.61 -2.44
H22 1.05 -1.00 1.72
H23 -0.89 0.05 2.80

Forces:
C1 -4.88 1.61 3.80
C2 4.21 4.02 -12.82
C3 0.08 -1.49 2.07
C4 -1.89 1.45 0.33
C5 0.29 -1.20 1.58
C6 0.02 -0.02 0.06
C7 0.01 -0.04 -0.03
O8 -0.03 0.04 0.02
N9 0.06 -0.01 -0.03
O10 -0.01 0.00 0.00
C11 1.24 0.06 -1.92
C12 1.17 -4.04 5.29
H13 0.67 -0.22 -0.27
H14 -1.27 0.67 0.86
H15 -0.20 0.13 0.10
H16 -0.14 0.09 0.12
H17 0.01 0.04 -0.06
H18 -0.02 -0.01 -0.02
H19 0.00 0.02 -0.01
H20 -0.02 0.01 0.04
H21 0.00 0.00 0.00
H22 -0.13 0.09 0.02
H23 0.84 -1.22 0.88